## Enthalpies of homolysis (calculated, gas phase, 298.15 K, machine-learned potential, ±0.02 eV)

### C#CC1CN1C=O

bond: radicals formed; enthalpy of homolysis (eV)
C-H: [C]#CC1CN1C=O + [H]; 5.764
C-C: [C]#C + O=CN1[CH]C1; 5.622
C-H: C#CC1[CH]N1C=O + [H]; 4.649
C-H: C#C[C]1CN1C=O + [H]; 4.248
C-H: C#CC1CN1[C]=O + [H]; 4.120
C-N: C#CC1C[N]1 + [CH]=O; 3.649

### FC(F)(F)CC#CCS

C-F: [F] + F[C](F)CC#CCS; 5.539
C-C: [CH2]C(F)(F)F + [C]#CCS; 5.454
C-C: [C]#CCC(F)(F)F + [CH2]S; 5.100
C-H: FC(F)(F)[CH]C#CCS + [H]; 3.955
S-H: FC(F)(F)CC#CC[S] + [H]; 3.802
C-C: F[C](F)F + [CH2]C#CCS; 3.791
C-H: FC(F)(F)CC#C[CH]S + [H]; 3.628
C-S: [CH2]C#CCC(F)(F)F + [SH]; 2.682

### CCCC(C)CS

C-H: [CH2]C(CS)CCC + [H]; 4.395
C-H: [CH2]CCC(C)CS + [H]; 4.390
C-H: CC[CH]C(C)CS + [H]; 4.278
C-H: C[CH]CC(C)CS + [H]; 4.263
C-H: CCC[C](C)CS + [H]; 4.127
C-H: CCCC(C)[CH]S + [H]; 4.059
C-C: [CH3] + [CH2]CC(C)CS; 3.855
C-C: [CH2]C + [CH2]C(C)CS; 3.837
C-C: CCC[CH]CS + [CH3]; 3.776
S-H: CCCC(C)C[S] + [H]; 3.751
C-C: [CH2]CC + C[CH]CS; 3.738
C-C: C[CH]CCC + [CH2]S; 3.544
C-S: [CH2]C(C)CCC + [SH]; 3.253

### COC(O)c1nnon1

C-C: CO[CH]O + [c]1nnon1; 4.794
O-H: COC([O])c1nnon1 + [H]; 4.784
C-H: [CH2]OC(O)c1nnon1 + [H]; 4.262
C-O: [CH3] + [O]C(O)c1nnon1; 3.827
C-O: CO[CH]c1nnon1 + [OH]; 3.822
C-H: CO[C](O)c1nnon1 + [H]; 3.724
C-O: C[O] + O[CH]c1nnon1; 3.296